## Reaction energies (computed, gas phase, 298.15 K, machine-learned potential, ±0.6 kcal/mol)

| reaction | ΔH (kcal/mol) | ΔG (kcal/mol) | log10 K |
| --- | --- | --- | --- |
| CN(C)COC(=O)CC(=O)O -> CC(=O)OCN(C)C + O=C=O | -8.9 | -20.7 | 15.2 |
| CC#CCC(=C=O)CO + ClCl -> O=C=C(CO)CC#CCCl + Cl | -24.2 | -23.1 | 16.9 |
| CC(=O)C(C=O)Cc1ccc(N)cc1 + CN -> CN=CC(Cc1ccc(N)cc1)C(C)=O + O | -5.9 | -4.4 | 3.2 |